Calculated positions (Å), relaxed molecules. Atoms in the order of the SMILES, hydrogens last

**CC#C[C@H](C=O)/C=C/C(C)(C)C**

atom x y z
C1 -0.119 4.249 -1.233
C2 -0.053 2.833 -1.582
C3 0.023 1.665 -1.872
C4 0.047 0.253 -2.243
C5 -1.269 -0.109 -2.926
O6 -1.341 -0.783 -3.920
C7 0.198 -0.696 -1.073
C8 0.138 -0.336 0.207
C9 0.252 -1.244 1.403
C10 -1.035 -1.117 2.223
C11 0.464 -2.702 1.014
C12 1.433 -0.766 2.253
H13 -0.336 4.852 -2.113
H14 -0.898 4.428 -0.496
H15 0.829 4.584 -0.815
H16 0.839 0.061 -2.969
H17 -2.169 0.271 -2.411
H18 0.326 -1.733 -1.357
H19 0.005 0.719 0.438
H20 -0.964 -1.715 3.133
H21 -1.895 -1.465 1.649
H22 -1.214 -0.081 2.511
H23 1.383 -2.830 0.441
H24 0.540 -3.315 1.912
H25 -0.368 -3.080 0.419
H26 2.368 -0.852 1.700
H27 1.512 -1.366 3.161
H28 1.306 0.277 2.545

Angles: C1–C2–C3 179°, C2–C3–C4 177°, C3–C4–C5 109°, C3–C4–C7 114°, C5–C4–C7 106°, C4–C5–O6 124°, C4–C7–C8 125°, C7–C8–C9 127°, C8–C9–C10 108°, C8–C9–C11 113°, C8–C9–C12 108°, C10–C9–C11 109°, C10–C9–C12 109°, C11–C9–C12 109°

C4 [C@H]: H16, C5, C7 anticlockwise seen from C3
C7=C8 E: C4 and C9 on opposite sides

**Nc1ccc(/C=C/Br)cc1**

atom x y z
N1 2.006 2.603 0.582
C2 1.219 1.475 0.353
C3 -0.102 1.609 -0.091
C4 -0.904 0.496 -0.265
C5 -0.424 -0.793 -0.008
C6 -1.220 -2.007 -0.197
C7 -2.420 -2.068 -0.776
Br8 -3.348 -3.694 -0.973
C9 0.890 -0.913 0.447
C10 1.703 0.197 0.624
H11 2.996 2.433 0.549
H12 1.751 3.407 0.033
H13 -0.499 2.596 -0.290
H14 -1.923 0.639 -0.601
H15 -0.773 -2.929 0.157
H16 -2.956 -1.226 -1.183
H17 1.287 -1.897 0.661
H18 2.718 0.072 0.977

Angles: N1–C2–C3 120°, N1–C2–C10 121°, C3–C2–C10 119°, C2–C3–C4 121°, C3–C4–C5 121°, C4–C5–C6 124°, C4–C5–C9 118°, C6–C5–C9 119°, C5–C6–C7 126°, C6–C7–Br8 122°, C5–C9–C10 122°, C2–C10–C9 120°

C6=C7 E: C5 and Br8 on opposite sides

**CC(=O)OC[C@H](C(C)=O)C(=O)O**

atom x y z
C1 -2.645 1.504 -2.066
C2 -1.316 0.894 -1.745
O3 -0.241 1.360 -2.031
O4 -1.467 -0.274 -1.089
C5 -0.251 -0.975 -0.796
C6 0.439 -0.370 0.411
C7 1.832 -0.993 0.588
C8 2.878 -0.137 1.238
O9 2.045 -2.113 0.189
C10 -0.364 -0.621 1.670
O11 -1.167 -1.500 1.818
O12 -0.049 0.260 2.644
H13 -2.497 2.498 -2.473
H14 -3.263 1.544 -1.172
H15 -3.158 0.879 -2.794
H16 -0.547 -1.998 -0.590
H17 0.409 -0.939 -1.658
H18 0.558 0.705 0.290
H19 2.486 0.321 2.145
H20 3.136 0.672 0.553
H21 3.761 -0.729 1.453
H22 -0.576 0.014 3.414

Angles: C1–C2–O3 126°, C1–C2–O4 111°, O3–C2–O4 123°, C2–O4–C5 115°, O4–C5–C6 111°, C5–C6–C7 110°, C5–C6–C10 111°, C7–C6–C10 109°, C6–C7–C8 117°, C6–C7–O9 120°, C8–C7–O9 123°, C6–C10–O11 125°, C6–C10–O12 112°, O11–C10–O12 123°

C6 [C@H]: H18, C7, C10 anticlockwise seen from C5

**CC(=O)O[C@H](F)C[S@](C)=O**

atom x y z
C1 -1.724 2.111 -1.403
C2 -1.107 1.755 -0.093
O3 -1.672 1.643 0.959
O4 0.233 1.528 -0.251
C5 0.912 0.998 0.852
F6 2.080 1.701 0.966
C7 1.250 -0.452 0.595
S8 -0.256 -1.465 0.542
C9 0.607 -3.016 0.273
O10 -0.955 -1.144 -0.724
H11 -2.728 2.487 -1.241
H12 -1.113 2.842 -1.926
H13 -1.757 1.200 -1.999
H14 0.328 1.147 1.757
H15 1.877 -0.829 1.403
H16 1.755 -0.550 -0.366
H17 1.211 -2.935 -0.629
H18 1.219 -3.249 1.142
H19 -0.161 -3.774 0.143

Angles: C1–C2–O3 127°, C1–C2–O4 110°, O3–C2–O4 123°, C2–O4–C5 117°, O4–C5–F6 107°, O4–C5–C7 110°, F6–C5–C7 108°, C5–C7–S8 111°, C7–S8–C9 95°, C7–S8–O10 107°, C9–S8–O10 107°

C5 [C@H]: H14, F6, C7 anticlockwise seen from O4